## Electron affinities of radicals (computed, isolated molecules, 298.15 K, machine-learned potential, ±2 kJ/mol)

radical	anion	electron affinity (kJ/mol)
O=C([C]1CO1)C(F)(F)F	O=C([C-]1CO1)C(F)(F)F	221